# Calculated bond dissociation enthalpies (isolated molecules, 298.15 K, ±0.5 kcal/mol)

## CCc1ccno1

| bond | radicals formed | bond dissociation enthalpy (kcal/mol) |
| --- | --- | --- |
| C-C | [CH3] + [CH2]c1ccno1 | 77.7 |
| C-H | C[CH]c1ccno1 + [H] | 86.8 |
| C-H | [CH2]Cc1ccno1 + [H] | 102.5 |
| C-C | [CH2]C + [c]1ccno1 | 111.3 |
| C-H | CCc1c[c]no1 + [H] | 116.4 |
| C-H | CCc1[c]cno1 + [H] | 121.3 |

## CCc1ccon1

| bond | radicals formed | bond dissociation enthalpy (kcal/mol) |
| --- | --- | --- |
| C-C | [CH3] + [CH2]c1ccon1 | 81.1 |
| C-H | C[CH]c1ccon1 + [H] | 90.1 |
| C-H | [CH2]Cc1ccon1 + [H] | 101.8 |
| C-C | [CH2]C + [c]1ccon1 | 108.8 |
| C-H | CCc1c[c]on1 + [H] | 118.1 |
| C-H | CCc1[c]con1 + [H] | 121.0 |

## CN(C)c1cc(-c2ccc(C#N)cc2)no1

| bond | radicals formed | bond dissociation enthalpy (kcal/mol) |
| --- | --- | --- |
| C-N | [CH3] + C[N]c1cc(-c2ccc(C#N)cc2)no1 | 69.4 |
| C-H | [CH2]N(C)c1cc(-c2ccc(C#N)cc2)no1 + [H] | 92.6 |
| C-N | C[N]C + N#Cc1ccc(-c2c[c]on2)cc1 | 106.8 |
| C-H | CN(C)c1cc(-c2[c]cc(C#N)cc2)no1 + [H] | 113.1 |
| C-H | CN(C)c1cc(-c2c[c]c(C#N)cc2)no1 + [H] | 114.5 |
| C-H | CN(C)c1[c]c(-c2ccc(C#N)cc2)no1 + [H] | 120.9 |
| C-C | CN(C)c1c[c]no1 + N#Cc1cc[c]cc1 | 123.0 |
| C-C | CN(C)c1cc(-c2cc[c]cc2)no1 + [C]#N | 134.0 |

## CN(C)c1cc(-c2ccc(C(F)(F)F)cc2)on1

| bond | radicals formed | bond dissociation enthalpy (kcal/mol) |
| --- | --- | --- |
| C-N | [CH3] + C[N]c1cc(-c2ccc(C(F)(F)F)cc2)on1 | 75.4 |
| C-H | [CH2]N(C)c1cc(-c2ccc(C(F)(F)F)cc2)on1 + [H] | 92.0 |
| C-N | C[N]C + FC(F)(F)c1ccc(-c2c[c]no2)cc1 | 103.2 |
| C-C | CN(C)c1cc(-c2cc[c]cc2)on1 + F[C](F)F | 110.4 |
| C-H | CN(C)c1cc(-c2[c]cc(C(F)(F)F)cc2)on1 + [H] | 113.4 |
| C-H | CN(C)c1cc(-c2c[c]c(C(F)(F)F)cc2)on1 + [H] | 114.3 |
| C-F | CN(C)c1cc(-c2ccc([C](F)F)cc2)on1 + [F] | 117.2 |
| C-H | CN(C)c1[c]c(-c2ccc(C(F)(F)F)cc2)on1 + [H] | 119.9 |
| C-C | CN(C)c1c[c]on1 + FC(F)(F)c1cc[c]cc1 | 125.6 |

## CN(C)c1cc(C#N)no1

| bond | radicals formed | bond dissociation enthalpy (kcal/mol) |
| --- | --- | --- |
| C-N | [CH3] + C[N]c1cc(C#N)no1 | 70.8 |
| C-H | [CH2]N(C)c1cc(C#N)no1 + [H] | 92.9 |
| C-N | C[N]C + N#Cc1c[c]on1 | 108.3 |
| C-H | CN(C)c1[c]c(C#N)no1 + [H] | 122.8 |
| C-C | CN(C)c1c[c]no1 + [C]#N | 133.0 |

## CN(C)c1cc(C(N)=O)on1

| bond | radicals formed | bond dissociation enthalpy (kcal/mol) |
| --- | --- | --- |
| C-N | [CH3] + C[N]c1cc(C(N)=O)on1 | 76.3 |
| C-H | [CH2]N(C)c1cc(C(N)=O)on1 + [H] | 92.3 |
| C-N | CN(C)c1cc([C]=O)on1 + [NH2] | 103.0 |
| C-N | C[N]C + NC(=O)c1c[c]no1 | 103.7 |
| C-C | CN(C)c1c[c]on1 + N[C]=O | 107.0 |
| N-H | CN(C)c1cc(C([NH])=O)on1 + [H] | 115.3 |
| C-H | CN(C)c1[c]c(C(N)=O)on1 + [H] | 121.6 |